Relaxed molecules, calculated positions (Å). Atoms in the order of the SMILES, hydrogens last

CO[C@H]1N[C@H]1[C@H]1CO1:

Positions:
C1 0.514 -0.129 2.667
O2 0.592 0.342 1.332
C3 0.638 -0.703 0.435
N4 -0.620 -1.392 0.184
C5 -0.022 -0.537 -0.867
C6 -0.775 0.697 -1.191
C7 -0.376 1.525 -2.327
O8 -1.507 0.655 -2.422
H9 -0.396 -0.712 2.813
H10 0.500 0.745 3.310
H11 1.384 -0.745 2.912
H12 1.539 -1.308 0.499
H13 -0.463 -2.372 -0.016
H14 0.426 -1.026 -1.723
H15 -1.302 1.152 -0.364
H16 0.477 1.229 -2.923
H17 -0.609 2.582 -2.323

C=C[C@H](C#CC)O/C=C\S(C)(=O)=O:

Positions:
C1 -1.785 2.319 -1.291
C2 -0.650 1.650 -1.471
C3 -0.494 0.165 -1.305
C4 -1.694 -0.521 -0.827
C5 -2.680 -1.087 -0.423
C6 -3.866 -1.786 0.058
O7 0.643 -0.099 -0.450
C8 0.507 0.309 0.824
C9 1.560 0.500 1.623
S10 3.220 0.402 1.077
C11 3.424 -1.283 0.594
O12 4.038 0.639 2.231
O13 3.387 1.210 -0.096
H14 -2.696 1.810 -1.007
H15 -1.823 3.389 -1.434
H16 0.264 2.159 -1.751
H17 -0.184 -0.273 -2.254
H18 -3.666 -2.251 1.022
H19 -4.161 -2.565 -0.641
H20 -4.698 -1.096 0.177
H21 -0.508 0.438 1.185
H22 1.433 0.761 2.661
H23 2.715 -1.504 -0.198
H24 4.447 -1.367 0.233
H25 3.270 -1.919 1.461

C=C(/C=C\Cc1ccccc1)C(N)=O:

Positions:
C1 -3.456 0.426 0.322
C2 -2.517 -0.386 0.815
C3 -1.450 0.061 1.736
C4 -0.448 0.891 1.425
C5 -0.180 1.494 0.076
C6 1.114 0.957 -0.486
C7 1.126 -0.259 -1.171
C8 2.316 -0.790 -1.653
C9 3.515 -0.113 -1.449
C10 3.513 1.099 -0.769
C11 2.318 1.630 -0.292
C12 -2.566 -1.835 0.410
N13 -1.453 -2.549 0.730
O14 -3.519 -2.330 -0.160
H15 -3.480 1.474 0.582
H16 -4.212 0.026 -0.338
H17 -1.476 -0.357 2.737
H18 0.282 1.118 2.195
H19 -1.002 1.274 -0.602
H20 -0.111 2.580 0.170
H21 0.194 -0.787 -1.332
H22 2.309 -1.728 -2.189
H23 4.441 -0.524 -1.823
H24 4.439 1.634 -0.613
H25 2.320 2.578 0.232
H26 -0.620 -2.088 1.046
H27 -1.398 -3.495 0.401

C=CO[C@H](/C=C/CN)C(=O)OC:

Positions:
C1 1.889 -0.901 2.706
C2 2.157 -1.302 1.462
O3 1.385 -1.157 0.355
C4 0.148 -0.496 0.543
C5 -0.611 -0.596 -0.742
C6 -1.872 -1.016 -0.804
C7 -2.699 -1.104 -2.057
N8 -2.073 -0.713 -3.307
C9 0.325 0.976 0.911
O10 -0.395 1.555 1.682
O11 1.324 1.541 0.234
C12 1.526 2.929 0.532
H13 2.619 -1.108 3.472
H14 0.987 -0.385 2.993
H15 3.074 -1.814 1.210
H16 -0.414 -0.953 1.359
H17 -0.074 -0.278 -1.626
H18 -2.370 -1.323 0.111
H19 -3.058 -2.130 -2.162
H20 -3.596 -0.495 -1.921
H21 -1.246 -1.268 -3.481
H22 -1.776 0.253 -3.269
H23 1.718 3.056 1.594
H24 2.388 3.228 -0.052
H25 0.648 3.505 0.253